Bond dissociation enthalpy by substituent, computed (isolated molecules, 298.15 K, ±2 kJ/mol)

substituent: molecule; product; bond dissociation enthalpy (kJ/mol)
4-fluorophenyl: CC#CC=C=Cc1ccc(F)cc1; CC#C[C]=C=Cc1ccc(F)cc1 + [H]; 320
acetyl: CC#CC=C=CC(C)=O; CC#C[C]=C=CC(C)=O + [H]; 335
bromo: CC#CC=C=CBr; CC#C[C]=C=CBr + [H]; 339
dihydroxyboryl: CC#CC=C=CB(O)O; CC#C[C]=C=CB(O)O + [H]; 340
fluoromethyl: CC#CC=C=CCF; CC#C[C]=C=CCF + [H]; 344
H: C=C=CC#CC; C=C=[C]C#CC + [H]; 344